# Electron affinities of radicals, calculated (gas phase, 298.15 K, ±0.5 kcal/mol)

radical,anion,electron affinity (kcal/mol)
[CH2]C(=O)NCC(=O)N=CC#CC,[CH2-]C(=O)NCC(=O)N=CC#CC,44.3
C=NC(=O)[CH]c1ccco1,C=NC(=O)[CH-]c1ccco1,49.1
CC#CC=NC(=O)[CH]C(C)C,CC#CC=NC(=O)[CH-]C(C)C,49.7
CC#CC=NC(=O)[CH]NC(C)=O,CC#CC=NC(=O)[CH-]NC(C)=O,50.7
[CH2]C(=O)N=CC#CC,[CH2-]C(=O)N=CC#CC,52.0
C=NC(=O)[CH]c1cccs1,C=NC(=O)[CH-]c1cccs1,52.4
C=NC(=O)[CH]c1ccccc1,C=NC(=O)[CH-]c1ccccc1,53.2
CC#CC=NC(=O)[CH]c1cccs1,CC#CC=NC(=O)[CH-]c1cccs1,54.1
[CH2]C(=O)C=NC(C)=O,[CH2-]C(=O)C=NC(C)=O,57.9
[CH2]C(=O)N=CC(C)=O,[CH2-]C(=O)N=CC(C)=O,58.7
CC#CC=NC(=O)C[N]C(C)=O,CC#CC=NC(=O)C[N-]C(C)=O,68.2